**Computed bond lengths and angles (gas phase, atoms numbered as in the SMILES, hydrogens last)**

CSc1cc(C=O)n[nH]1:

{"bond": "C1-S2", "length_angstrom": 1.798}
{"bond": "S2-C3", "length_angstrom": 1.742}
{"bond": "C3:C4", "length_angstrom": 1.377}
{"bond": "C4:C5", "length_angstrom": 1.412}
{"bond": "C5-C6", "length_angstrom": 1.465}
{"bond": "C6=O7", "length_angstrom": 1.211}
{"bond": "C5:N8", "length_angstrom": 1.332}
{"bond": "N8:N9", "length_angstrom": 1.339}
{"bond": "N9:C3", "length_angstrom": 1.361}

{"angle": "C1-S2-C3", "value_degrees": 98.8}
{"angle": "S2-C3-C4", "value_degrees": 133.2}
{"angle": "S2-C3-N9", "value_degrees": 120.5}
{"angle": "C4-C3-N9", "value_degrees": 106.3}
{"angle": "C3-C4-C5", "value_degrees": 104.2}
{"angle": "C4-C5-C6", "value_degrees": 128.7}
{"angle": "C4-C5-N8", "value_degrees": 112.2}
{"angle": "C6-C5-N8", "value_degrees": 119.0}
{"angle": "C5-C6-O7", "value_degrees": 123.4}
{"angle": "C5-N8-N9", "value_degrees": 104.0}
{"angle": "N8-N9-C3", "value_degrees": 113.3}

CSc1cc(N(C)C)[nH]n1:

{"bond": "C1-S2", "length_angstrom": 1.798}
{"bond": "S2-C3", "length_angstrom": 1.746}
{"bond": "C3:C4", "length_angstrom": 1.417}
{"bond": "C4:C5", "length_angstrom": 1.381}
{"bond": "C5-N6", "length_angstrom": 1.388}
{"bond": "N6-C7", "length_angstrom": 1.455}
{"bond": "N6-C8", "length_angstrom": 1.451}
{"bond": "C5:N9", "length_angstrom": 1.354}
{"bond": "N9:N10", "length_angstrom": 1.364}
{"bond": "N10:C3", "length_angstrom": 1.323}

{"angle": "C1-S2-C3", "value_degrees": 99.6}
{"angle": "S2-C3-C4", "value_degrees": 124.9}
{"angle": "S2-C3-N10", "value_degrees": 122.6}
{"angle": "C4-C3-N10", "value_degrees": 112.5}
{"angle": "C3-C4-C5", "value_degrees": 104.2}
{"angle": "C4-C5-N6", "value_degrees": 131.2}
{"angle": "C4-C5-N9", "value_degrees": 106.5}
{"angle": "N6-C5-N9", "value_degrees": 122.2}
{"angle": "C5-N6-C7", "value_degrees": 115.2}
{"angle": "C5-N6-C8", "value_degrees": 113.1}
{"angle": "C7-N6-C8", "value_degrees": 112.5}
{"angle": "C5-N9-N10", "value_degrees": 113.0}
{"angle": "N9-N10-C3", "value_degrees": 103.8}

CSc1cc(NC(C)=O)[nH]n1:

{"bond": "C1-S2", "length_angstrom": 1.798}
{"bond": "S2-C3", "length_angstrom": 1.745}
{"bond": "C3:C4", "length_angstrom": 1.414}
{"bond": "C4:C5", "length_angstrom": 1.377}
{"bond": "C5-N6", "length_angstrom": 1.392}
{"bond": "N6-C7", "length_angstrom": 1.366}
{"bond": "C7-C8", "length_angstrom": 1.505}
{"bond": "C7=O9", "length_angstrom": 1.219}
{"bond": "C5:N10", "length_angstrom": 1.344}
{"bond": "N10:N11", "length_angstrom": 1.356}
{"bond": "N11:C3", "length_angstrom": 1.327}

{"angle": "C1-S2-C3", "value_degrees": 99.6}
{"angle": "S2-C3-C4", "value_degrees": 125.1}
{"angle": "S2-C3-N11", "value_degrees": 122.6}
{"angle": "C4-C3-N11", "value_degrees": 112.3}
{"angle": "C3-C4-C5", "value_degrees": 103.5}
{"angle": "C4-C5-N6", "value_degrees": 129.2}
{"angle": "C4-C5-N10", "value_degrees": 107.8}
{"angle": "N6-C5-N10", "value_degrees": 123.1}
{"angle": "C5-N6-C7", "value_degrees": 125.0}
{"angle": "N6-C7-C8", "value_degrees": 115.4}
{"angle": "N6-C7-O9", "value_degrees": 122.3}
{"angle": "C8-C7-O9", "value_degrees": 122.3}
{"angle": "C5-N10-N11", "value_degrees": 112.2}
{"angle": "N10-N11-C3", "value_degrees": 104.3}